Calculated positions (Å), displacements from the relaxed shape (Å), forces (meV/Å, ±9) and work on the way back, half of force times distance (meV), distorted molecules. Atoms in the order of the SMILES, hydrogens last

# C=C[C@H](S/C=C/CCO)[C@H]1CO1

26
positions, displacements, forces, work
C -1.674 1.396 -0.281 0.005 -0.006 0.034 -7336 -454 -3880 83
C -0.923 1.231 0.676 -0.079 -0.034 -0.038 6561 -20 6006 373
C 0.575 1.522 0.600 -0.046 -0.015 -0.037 -84 -1102 3553 56
S 1.599 -0.001 0.908 0.011 -0.012 -0.041 -551 437 -498 -5
C 0.961 -0.942 -0.419 0.001 0.035 -0.062 -948 -3563 588 81
C 0.499 -2.283 -0.177 -0.003 -0.065 -0.003 2690 6548 1503 219
C 0.027 -3.019 -1.240 0.068 0.047 0.040 -2762 -3640 -3832 256
C -1.610 -2.990 -1.258 -0.042 0.051 -0.005 2581 -2430 3471 125
O -2.060 -1.763 -1.482 0.023 -0.016 0.023 -713 3722 113 37
C 1.123 2.489 1.641 0.059 -0.044 -0.033 -3147 -523 3585 140
C 2.192 3.402 1.449 -0.015 -0.005 0.016 958 471 -1264 18
O 0.859 3.901 1.376 -0.006 -0.001 0.043 104 -569 -90 2
H -2.777 1.134 -0.175 -0.042 -0.064 0.041 1459 567 -289 55
H -1.364 1.711 -1.211 -0.040 -0.022 0.072 640 625 -1902 88
H -1.207 0.969 1.675 0.006 0.042 -0.002 -492 -413 290 10
H 0.859 1.915 -0.286 -0.027 -0.005 0.064 720 1058 -3207 115
H 1.007 -0.547 -1.458 0.000 0.000 -0.105 -13 -316 881 46
H 0.457 -2.617 0.864 0.008 -0.005 0.027 -10 -31 -437 6
H 0.356 -4.093 -1.133 0.059 0.005 0.039 -472 822 -385 19
H 0.251 -2.669 -2.298 -0.049 0.026 -0.051 302 -165 1469 47
H -1.937 -3.657 -2.012 0.029 0.024 0.026 -436 -520 -802 23
H -1.938 -3.411 -0.222 -0.010 0.012 0.070 324 493 -1527 52
H -1.689 -1.085 -0.845 -0.011 0.051 0.035 -420 -1367 -937 49
H 0.834 2.261 2.800 0.028 -0.025 0.100 727 173 -2904 137
H 2.702 3.340 0.494 -0.032 0.013 0.003 87 189 -5 0
H 2.782 3.779 2.254 0.009 -0.015 -0.016 229 9 500 3

Sum of the work: 2037 meV. Energy above the relaxed shape: 2028 meV

# C=CCC(=C)/C=C/[SiH3]

20
positions, displacements, forces, work
C 2.312 -0.025 -2.711 -0.011 -0.018 0.036 2148 820 -2203 59
C 1.466 -0.722 -2.004 -0.018 0.009 0.004 -225 -1096 631 2
C 0.428 -0.145 -1.139 0.019 0.003 0.009 -1531 1089 -10 13
C 0.556 -0.427 0.344 -0.009 -0.005 0.017 1389 -395 271 3
C 1.692 -1.028 0.852 0.025 -0.045 0.003 -3412 1788 -330 83
C -0.537 -0.001 1.248 -0.009 0.033 0.028 45 -328 -794 17
C -1.702 0.582 0.861 -0.027 0.014 0.007 1147 -326 -361 19
Si -2.973 1.035 2.080 0.012 0.010 0.002 -1262 -5 128 7
H 2.306 1.062 -2.772 0.033 -0.011 -0.018 -186 -169 279 5
H 3.086 -0.484 -3.389 0.009 -0.009 -0.025 -988 285 957 18
H 1.558 -1.798 -2.026 -0.004 0.015 -0.007 -116 -202 48 1
H -0.573 -0.535 -1.465 -0.014 0.012 0.001 698 302 209 3
H 0.390 0.973 -1.331 0.031 0.041 -0.027 -22 -1121 385 29
H 2.504 -1.248 0.257 -0.004 0.020 0.022 1481 -568 -1119 21
H 1.739 -1.153 1.894 -0.002 0.001 -0.021 245 -330 1152 13
H -0.348 -0.253 2.284 0.014 0.005 0.013 -161 133 169 0
H -1.827 0.795 -0.206 0.001 0.005 -0.009 -23 -63 336 2
H -3.238 2.498 2.073 -0.004 0.016 0.004 57 -146 29 1
H -2.519 0.611 3.414 0.017 -0.005 -0.011 20 6 61 0
H -4.305 0.356 1.768 -0.042 0.003 0.004 697 326 163 14

Sum of the work: 308 meV. Energy above the relaxed shape: 310 meV